Bond lengths and angles, computed (gas phase, atoms numbered as in the SMILES, hydrogens last)

CC(C)(COc1ccncn1)Sc1ncc(S(C)(=O)=O)cn1:

| bond | length (Å) |
| --- | --- |
| C1-C2 | 1.524 |
| C2-C3 | 1.529 |
| C2-C4 | 1.527 |
| C4-O5 | 1.431 |
| O5-C6 | 1.341 |
| C6:C7 | 1.399 |
| C7:C8 | 1.375 |
| C8:N9 | 1.345 |
| N9:C10 | 1.322 |
| C10:N11 | 1.341 |
| C2-S12 | 1.832 |
| S12-C13 | 1.746 |
| C13:N14 | 1.343 |
| N14:C15 | 1.325 |
| C15:C16 | 1.393 |
| C16-S17 | 1.755 |
| S17-C18 | 1.766 |
| S17=O19 | 1.431 |
| S17=O20 | 1.432 |
| C16:C21 | 1.387 |
| C21:N22 | 1.331 |
| N11:C6 | 1.321 |
| N22:C13 | 1.336 |
| C1-H23 | 1.092 |
| C1-H24 | 1.089 |
| C1-H25 | 1.086 |
| C3-H26 | 1.089 |
| C3-H27 | 1.088 |
| C3-H28 | 1.091 |
| C4-H29 | 1.085 |
| C4-H30 | 1.091 |
| C7-H31 | 1.079 |
| C8-H32 | 1.082 |
| C10-H33 | 1.083 |
| C15-H34 | 1.083 |
| C18-H35 | 1.086 |
| C18-H36 | 1.088 |
| C18-H37 | 1.086 |
| C21-H38 | 1.083 |

| angle | value (degrees) |
| --- | --- |
| C1-C2-C3 | 109.7 |
| C1-C2-C4 | 109.6 |
| C1-C2-S12 | 113.0 |
| C3-C2-C4 | 110.3 |
| C3-C2-S12 | 102.6 |
| C4-C2-S12 | 111.3 |
| C2-C4-O5 | 111.2 |
| C4-O5-C6 | 119.2 |
| O5-C6-C7 | 116.7 |
| O5-C6-N11 | 121.0 |
| C7-C6-N11 | 122.3 |
| C6-C7-C8 | 116.1 |
| C7-C8-N9 | 123.1 |
| C8-N9-C10 | 115.0 |

CC(C)(CS(=O)(=O)[C@@H](OC(F)(F)F)B(O)O)[C@@H]1[C@@H](O)C[C@H]1NO:

| bond | length (Å) |
| --- | --- |
| C1-C2 | 1.530 |
| C2-C3 | 1.529 |
| C2-C4 | 1.540 |
| C4-S5 | 1.773 |
| S5=O6 | 1.431 |
| S5=O7 | 1.443 |
| S5-C8 | 1.796 |
| C8-O9 | 1.441 |
| O9-C10 | 1.343 |
| C10-F11 | 1.343 |
| C10-F12 | 1.315 |
| C10-F13 | 1.334 |
| C8-B14 | 1.620 |
| B14-O15 | 1.348 |
| B14-O16 | 1.343 |
| C2-C17 | 1.535 |
| C17-C18 | 1.546 |
| C18-O19 | 1.403 |
| C18-C20 | 1.539 |
| C20-C21 | 1.540 |
| C21-N22 | 1.452 |
| N22-O23 | 1.443 |
| C21-C17 | 1.549 |
| C1-H24 | 1.091 |
| C1-H25 | 1.087 |
| C1-H26 | 1.089 |
| C3-H27 | 1.088 |
| C3-H28 | 1.090 |
| C3-H29 | 1.089 |
| C4-H30 | 1.092 |
| C4-H31 | 1.091 |
| C8-H32 | 1.092 |
| O15-H33 | 0.958 |
| O16-H34 | 0.964 |
| C17-H35 | 1.097 |
| C18-H36 | 1.088 |
| O19-H37 | 0.960 |
| C20-H38 | 1.087 |
| C20-H39 | 1.092 |
| C21-H40 | 1.093 |
| N22-H41 | 1.017 |
| O23-H42 | 0.960 |

| angle | value (degrees) |
| --- | --- |
| C1-C2-C3 | 109.8 |
| C1-C2-C4 | 111.7 |
| C1-C2-C17 | 107.7 |
| C3-C2-C4 | 111.0 |
| C3-C2-C17 | 111.6 |
| C4-C2-C17 | 105.0 |
| C2-C4-S5 | 117.1 |
| C4-S5-O6 | 110.4 |
| C4-S5-O7 | 110.1 |
| C4-S5-C8 | 104.2 |
| O6-S5-O7 | 119.8 |
| O6-S5-C8 | 108.1 |
| O7-S5-C8 | 102.9 |
| S5-C8-O9 | 109.5 |